Tautomers (computed, gas phase, 298.15 K, ±0.3 to 0.6 kcal/mol):

| tautomer A | tautomer B | ΔH (A to B) (kcal/mol) | ΔG (A to B) (kcal/mol) |
| --- | --- | --- | --- |
| CC(=O)SC[N+](=O)[O-] | C=C(O)SC=[N+]([O-])O | 28.8 | 29.9 |
| CC(=O)SC[N+](=O)[O-] | C=C(O)SC[N+](=O)[O-] | 17.5 | 18.7 |
| CC(=O)SC[SiH3] | C=C(O)SC[SiH3] | 21.8 | 22.3 |
| CC(=O)SC[Si](C)(C)C | C=C(O)SC[Si](C)(C)C | 22.0 | 22.2 |
| CC(=O)SCc1ccc(C#N)cc1 | C=C(O)SCc1ccc(C#N)cc1 | 20.6 | 21.2 |
| CC(=O)SCc1ccc(Cl)cc1 | C=C(O)SCc1ccc(Cl)cc1 | 21.0 | 21.7 |
| CC(=O)SCc1ccc([N+](=O)[O-])cc1 | C=C(O)SCc1ccc([N+](=O)[O-])cc1 | 20.6 | 21.2 |